## Geometry, calculated (gas phase, Å, at the energy minimum)

37
C11H15F3N6S2
H 3.250 1.332 3.053
C 2.306 0.916 2.709
H 1.644 0.896 -2.116
N -1.373 -0.189 1.367
C 0.999 -2.319 2.401
H 1.965 0.164 3.414
N -0.890 2.879 -1.221
N -0.439 -0.808 -1.381
F -0.448 -2.687 -2.632
C 0.965 1.266 -1.347
C -2.888 -0.228 -1.858
N -1.801 3.527 -1.981
H 0.854 -3.388 2.553
H -2.837 0.915 0.506
H 0.226 -1.785 2.953
C 0.348 0.111 -0.578
S -0.488 2.249 -3.596
N -1.731 3.315 -3.242
H 1.973 -2.055 2.810
S 2.649 0.190 1.093
C 0.208 -1.560 -2.394
C -1.733 -0.490 -1.642
H -3.896 0.025 -2.077
C 1.050 -0.496 0.652
H -0.031 1.380 1.166
C -0.169 0.364 0.826
H -1.676 -0.990 0.824
C -0.096 2.131 -1.951
F 0.286 -0.904 -3.565
N -2.383 0.820 1.409
H 1.554 1.866 -0.658
C 0.928 -1.986 0.916
H -0.009 -2.360 0.503
H 1.731 -2.498 0.386
H 1.573 1.716 2.636
F 1.448 -1.845 -2.027
H -3.069 0.525 2.088
SMILES: C#CN(C(F)(F)F)[C@@]1(Cc2nnns2)[C@@H](NN)[C@]1(CC)SC